Electron affinities of radicals, calculated (gas phase, 298.15 K, machine-learned potential, ±0.6 kcal/mol)

radical	anion	electron affinity (kcal/mol)
[C]#Cc1c[nH]c2cc(C=O)ccc12	[C-]#Cc1c[nH]c2cc(C=O)ccc12	70.9
C#CC1=C[N]c2cc(C=O)ccc21	C#Cc1c[n-]c2cc(C=O)ccc12	72.8